**Calculated conformers (gas phase, atoms numbered as in the SMILES, hydrogens last, ±0.4 kJ/mol)**

Cc1ccc(C[C@@H](CN)C2CCC2)cc1:

{"conformer": "1", "shape": "C4-C5-C6-C7 79°; C5-C6-C7-C8 61°; C6-C7-C8-N9 61°; C7-C8-N9-H26 73°; C6-C7-C10-C11 173°", "relative_energy_kj_per_mol": 0.0}
{"conformer": "2", "shape": "C4-C5-C6-C7 97°; C5-C6-C7-C8 -59°; C6-C7-C8-N9 -64°; C7-C8-N9-H26 74°; C6-C7-C10-C11 167°", "relative_energy_kj_per_mol": 3.5}
{"conformer": "3", "shape": "C4-C5-C6-C7 111°; C5-C6-C7-C8 179°; C6-C7-C8-N9 -61°; C7-C8-N9-H26 76°; C6-C7-C10-C11 76°", "relative_energy_kj_per_mol": 4.4}
{"conformer": "4", "shape": "C4-C5-C6-C7 112°; C5-C6-C7-C8 171°; C6-C7-C8-N9 -66°; C7-C8-N9-H26 -56°; C6-C7-C10-C11 71°", "relative_energy_kj_per_mol": 5.2}
{"conformer": "5", "shape": "C4-C5-C6-C7 78°; C5-C6-C7-C8 64°; C6-C7-C8-N9 63°; C7-C8-N9-H26 73°; C6-C7-C10-C11 74°", "relative_energy_kj_per_mol": 6.0}

Cc1ccc(C[C@@H](CN)Cc2ccccc2)cc1:

{"conformer": "1", "shape": "C4-C5-C6-C7 67°; C5-C6-C7-C8 55°; C6-C7-C8-N9 62°; C7-C8-N9-H29 165°; C6-C7-C10-C11 176°", "relative_energy_kj_per_mol": 0.0}
{"conformer": "2", "shape": "C4-C5-C6-C7 107°; C5-C6-C7-C8 171°; C6-C7-C8-N9 63°; C7-C8-N9-H29 -75°; C6-C7-C10-C11 174°", "relative_energy_kj_per_mol": 0.4}
{"conformer": "3", "shape": "C4-C5-C6-C7 108°; C5-C6-C7-C8 168°; C6-C7-C8-N9 63°; C7-C8-N9-H29 -74°; C6-C7-C10-C11 171°", "relative_energy_kj_per_mol": 0.5}
{"conformer": "4", "shape": "C4-C5-C6-C7 79°; C5-C6-C7-C8 62°; C6-C7-C8-N9 62°; C7-C8-N9-H29 -168°; C6-C7-C10-C11 65°", "relative_energy_kj_per_mol": 0.9}
{"conformer": "5", "shape": "C4-C5-C6-C7 -74°; C5-C6-C7-C8 172°; C6-C7-C8-N9 64°; C7-C8-N9-H29 64°; C6-C7-C10-C11 176°", "relative_energy_kj_per_mol": 4.1}

Cc1ccc(C[C@@H](CN)[Si](C)(C)C)cc1:

{"conformer": "1", "shape": "C4-C5-C6-C7 115°; C5-C6-C7-C8 169°; C6-C7-C8-N9 69°; C7-C8-N9-H26 -68°; C6-C7-Si10-C11 -162°", "relative_energy_kj_per_mol": 0.0}
{"conformer": "2", "shape": "C4-C5-C6-C7 67°; C5-C6-C7-C8 56°; C6-C7-C8-N9 67°; C7-C8-N9-H26 -70°; C6-C7-Si10-C11 -41°", "relative_energy_kj_per_mol": 0.3}
{"conformer": "3", "shape": "C4-C5-C6-C7 78°; C5-C6-C7-C8 -64°; C6-C7-C8-N9 -55°; C7-C8-N9-H26 -61°; C6-C7-Si10-C11 163°", "relative_energy_kj_per_mol": 2.8}
{"conformer": "4", "shape": "C4-C5-C6-C7 81°; C5-C6-C7-C8 61°; C6-C7-C8-N9 62°; C7-C8-N9-H26 -170°; C6-C7-Si10-C11 -44°", "relative_energy_kj_per_mol": 3.1}
{"conformer": "5", "shape": "C4-C5-C6-C7 -63°; C5-C6-C7-C8 173°; C6-C7-C8-N9 -61°; C7-C8-N9-H26 -70°; C6-C7-Si10-C11 -48°", "relative_energy_kj_per_mol": 3.7}

Cc1ccc(C[C@@H](CN)c2ccccc2)cc1:

{"conformer": "1", "shape": "C4-C5-C6-C7 89°; C5-C6-C7-C8 172°; C6-C7-C8-N9 -179°; C7-C8-N9-H28 -57°; C6-C7-C10-C11 108°", "relative_energy_kj_per_mol": 0.0}
{"conformer": "2", "shape": "C4-C5-C6-C7 -77°; C5-C6-C7-C8 177°; C6-C7-C8-N9 -174°; C7-C8-N9-H28 -179°; C6-C7-C10-C11 -65°", "relative_energy_kj_per_mol": 0.5}
{"conformer": "3", "shape": "C4-C5-C6-C7 -105°; C5-C6-C7-C8 65°; C6-C7-C8-N9 -177°; C7-C8-N9-H28 -54°; C6-C7-C10-C11 114°", "relative_energy_kj_per_mol": 3.1}
{"conformer": "4", "shape": "C4-C5-C6-C7 90°; C5-C6-C7-C8 -65°; C6-C7-C8-N9 -174°; C7-C8-N9-H28 -60°; C6-C7-C10-C11 91°", "relative_energy_kj_per_mol": 3.7}
{"conformer": "5", "shape": "C4-C5-C6-C7 98°; C5-C6-C7-C8 176°; C6-C7-C8-N9 -61°; C7-C8-N9-H28 77°; C6-C7-C10-C11 113°", "relative_energy_kj_per_mol": 4.8}